# Heats of reaction (computed, gas phase, 298.15 K, machine-learned potential, ±2 kJ/mol)

{"reaction": "COC1NCCCC1F + chlorine, ClCl = COC1NC(Cl)CCC1F + hydrogen chloride, Cl", "type": "chlorination of a saturated carbon", "heat_of_reaction_kj_per_mol": -143.4}
{"reaction": "COC1NCCCC1F + chlorine, ClCl = COC1NCC(Cl)CC1F + hydrogen chloride, Cl", "type": "chlorination of a saturated carbon", "heat_of_reaction_kj_per_mol": -128.1}
{"reaction": "CC(=O)C=CC(N)=O + water, O = CC(=O)C=CC(=O)O + ammonia, N", "type": "hydrolysis of the C(=O)-N bond", "heat_of_reaction_kj_per_mol": 7.7}
{"reaction": "CC(=O)C=CC(N)=O + chlorine, ClCl = NC(=O)C=CC(=O)CCl + hydrogen chloride, Cl", "type": "chlorination of a saturated carbon", "heat_of_reaction_kj_per_mol": -101.1}
{"reaction": "CC(=O)C=CC(N)=O + hydroxylamine, NO = CC(C=CC(N)=O)=NO + water, O", "type": "oxime formation", "heat_of_reaction_kj_per_mol": -53.9}
{"reaction": "CC(=O)C=CC(N)=O + hydrogen, [H][H] = CC(=O)CCC(N)=O", "type": "hydrogenation of the C=C bond", "heat_of_reaction_kj_per_mol": -126.5}
{"reaction": "CC#CCS + chlorine, ClCl = SCC#CCCl + hydrogen chloride, Cl", "type": "chlorination of a saturated carbon", "heat_of_reaction_kj_per_mol": -100.4}
{"reaction": "CC#CCS + methane, C = CC#CC + methanethiol, CS", "type": "exchange of groups with methane", "heat_of_reaction_kj_per_mol": 4.0}
{"reaction": "CC#CCS + chlorine, ClCl = CC#CC(S)Cl + hydrogen chloride, Cl", "type": "chlorination of a saturated carbon", "heat_of_reaction_kj_per_mol": -106.1}
{"reaction": "CC#CCS + methane, C = C#CCS + ethane, CC", "type": "exchange of groups with methane", "heat_of_reaction_kj_per_mol": 29.8}
{"reaction": "N#CCC1CCN1 + chlorine, ClCl = N#CCC1NCC1Cl + hydrogen chloride, Cl", "type": "chlorination of a saturated carbon", "heat_of_reaction_kj_per_mol": -124.9}
{"reaction": "N#CCC1CCN1 + methane, C = hydrogen cyanide, C#N + CCC1CCN1", "type": "exchange of groups with methane", "heat_of_reaction_kj_per_mol": 42.1}
{"reaction": "N#CCC1CCN1 + chlorine, ClCl = N#CCC1CC(Cl)N1 + hydrogen chloride, Cl", "type": "chlorination of a saturated carbon", "heat_of_reaction_kj_per_mol": -142.8}
{"reaction": "N#CCC1CCN1 + water, O = NC(=O)CC1CCN1", "type": "addition of water to the C≡N bond", "heat_of_reaction_kj_per_mol": -80.5}
{"reaction": "C=CC=CP + hydrogen, [H][H] = CCC=CP", "type": "hydrogenation of the C=C bond", "heat_of_reaction_kj_per_mol": -109.2}
{"reaction": "C=CC=CP + hydrogen, [H][H] = C=CCCP", "type": "hydrogenation of the C=C bond", "heat_of_reaction_kj_per_mol": -103.9}
{"reaction": "C=CC=CP + 1,3-butadiene, C=CC=C = PC=CC1CC=CCC1", "type": "Diels-Alder reaction with 1,3-butadiene", "heat_of_reaction_kj_per_mol": -149.2}
{"reaction": "C=CC=CP + ethylene, C=C = PC1C=CCCC1", "type": "Diels-Alder reaction with ethylene", "heat_of_reaction_kj_per_mol": -164.6}
{"reaction": "OCCC1CCO1 = O=CCC1CCO1 + hydrogen, [H][H]", "type": "loss of hydrogen from the alcohol", "heat_of_reaction_kj_per_mol": 78.9}
{"reaction": "OCCC1CCO1 + methane, C = CCC1CCO1 + methanol, CO", "type": "exchange of groups with methane", "heat_of_reaction_kj_per_mol": 30.3}
{"reaction": "OCCC1CCO1 + chlorine, ClCl = OCCC1(Cl)CCO1 + hydrogen chloride, Cl", "type": "chlorination of a saturated carbon", "heat_of_reaction_kj_per_mol": -145.5}
{"reaction": "OCCC1CCO1 = C=CC1CCO1 + water, O", "type": "loss of water", "heat_of_reaction_kj_per_mol": 46.5}
{"reaction": "FC(F)N1CCCO1 + chlorine, ClCl = FC(F)N1OCCC1Cl + hydrogen chloride, Cl", "type": "chlorination of a saturated carbon", "heat_of_reaction_kj_per_mol": -118.7}
{"reaction": "FC(F)N1CCCO1 + chlorine, ClCl = FC(F)N1CC(Cl)CO1 + hydrogen chloride, Cl", "type": "chlorination of a saturated carbon", "heat_of_reaction_kj_per_mol": -118.6}
{"reaction": "CNC(=O)NCCl + chlorine, ClCl = O=C(NCCl)NCCl + hydrogen chloride, Cl", "type": "chlorination of a saturated carbon", "heat_of_reaction_kj_per_mol": -126.3}
{"reaction": "CNC(=O)NCCl + water, O = methylamine, CN + O=C(O)NCCl", "type": "hydrolysis of the C(=O)-N bond", "heat_of_reaction_kj_per_mol": 19.1}
{"reaction": "CNC(=O)NCCl + water, O = CNC(=O)O + NCCl", "type": "hydrolysis of the C(=O)-N bond", "heat_of_reaction_kj_per_mol": -0.7}
{"reaction": "CNC(=O)NCCl + water, O = CNC(=O)NCO + hydrogen chloride, Cl", "type": "exchange of chlorine for hydroxyl", "heat_of_reaction_kj_per_mol": 2.7}